Conformers, calculated (gas phase, atoms numbered as in the SMILES, hydrogens last, machine-learned potential, ±0.4 kJ/mol)

**O/N=C/[C@@H]1CC[C@H](/C=N/c2cncc3sncc23)CN1**

| conformer | shape | energy above the lowest (kJ/mol) |
| --- | --- | --- |
| 1 | H21-O1-N2-C3 178°; N2-C3-C4-C5 136°; C6-C7-C8-N9 -7°; C8-N9-C10-C11 48°; C3 on C4 axial; C8 on C7 equatorial | 0.00 |
| 2 | H21-O1-N2-C3 180°; N2-C3-C4-C5 -10°; C6-C7-C8-N9 129°; C8-N9-C10-C11 50°; C3 on C4 axial; C8 on C7 equatorial | 1.03 |
| 3 | H21-O1-N2-C3 -179°; N2-C3-C4-C5 136°; C6-C7-C8-N9 113°; C8-N9-C10-C11 47°; C3 on C4 axial; C8 on C7 equatorial | 1.20 |
| 4 | H21-O1-N2-C3 179°; N2-C3-C4-C5 -9°; C6-C7-C8-N9 117°; C8-N9-C10-C11 49°; C3 on C4 axial; C8 on C7 equatorial | 2.80 |
| 5 | H21-O1-N2-C3 179°; N2-C3-C4-C5 -9°; C6-C7-C8-N9 112°; C8-N9-C10-C11 -51°; C3 on C4 axial; C8 on C7 equatorial | 3.28 |

**O/N=C/[C@@H]1CC[C@H](/C=N\c2cncc3sncc23)CN1**

| conformer | shape | energy above the lowest (kJ/mol) |
| --- | --- | --- |
| 1 | H21-O1-N2-C3 180°; N2-C3-C4-C5 135°; C6-C7-C8-N9 117°; C8-N9-C10-C11 -78°; C3 on C4 axial; C8 on C7 equatorial | 0.00 |
| 2 | H21-O1-N2-C3 -178°; N2-C3-C4-C5 108°; C6-C7-C8-N9 79°; C8-N9-C10-C11 78°; C3 on C4 equatorial; C8 on C7 axial | 7.02 |
| 3 | H21-O1-N2-C3 179°; N2-C3-C4-C5 -120°; C6-C7-C8-N9 125°; C8-N9-C10-C11 -91° | 19.92 |

**O/N=C\[C@@H]1CC[C@@H](/C=N/c2cncc3sncc23)CN1**

| conformer | shape | energy above the lowest (kJ/mol) |
| --- | --- | --- |
| 1 | H21-O1-N2-C3 -178°; N2-C3-C4-C5 -83°; C6-C7-C8-N9 3°; C8-N9-C10-C11 50°; C3 on C4 equatorial; C8 on C7 equatorial | 0.00 |
| 2 | H21-O1-N2-C3 177°; N2-C3-C4-C5 -173°; C6-C7-C8-N9 -17°; C8-N9-C10-C11 128°; C3 on C4 axial; C8 on C7 axial; hydrogen bond N20-H···O1 2.25 Å | 0.44 |
| 3 | H21-O1-N2-C3 -178°; N2-C3-C4-C5 -85°; C6-C7-C8-N9 -116°; C8-N9-C10-C11 -48°; C3 on C4 equatorial; C8 on C7 equatorial | 0.92 |
| 4 | H21-O1-N2-C3 -177°; N2-C3-C4-C5 -76°; C6-C7-C8-N9 -119°; C8-N9-C10-C11 51°; C3 on C4 equatorial; C8 on C7 equatorial | 4.76 |
| 5 | H21-O1-N2-C3 -178°; N2-C3-C4-C5 -76°; C6-C7-C8-N9 5°; C8-N9-C10-C11 -50°; C3 on C4 equatorial; C8 on C7 equatorial | 4.99 |

**O/N=C\[C@@H]1CC[C@@H](/C=N\c2cncc3sncc23)CN1**

| conformer | shape | energy above the lowest (kJ/mol) |
| --- | --- | --- |
| 1 | H21-O1-N2-C3 -178°; N2-C3-C4-C5 -75°; C6-C7-C8-N9 -123°; C8-N9-C10-C11 -81°; C3 on C4 equatorial; C8 on C7 equatorial | 0.00 |
| 2 | H21-O1-N2-C3 178°; N2-C3-C4-C5 -168°; C6-C7-C8-N9 11°; C8-N9-C10-C11 -96°; C3 on C4 equatorial; C8 on C7 equatorial | 8.83 |
| 3 | H21-O1-N2-C3 179°; N2-C3-C4-C5 71°; C6-C7-C8-N9 36°; C8-N9-C10-C11 83°; C3 on C4 equatorial; C8 on C7 equatorial; hydrogen bond N20-H···O1 2.15 Å | 15.13 |
| 4 | H21-O1-N2-C3 179°; N2-C3-C4-C5 70°; C6-C7-C8-N9 95°; C8-N9-C10-C11 -82°; C3 on C4 equatorial; C8 on C7 equatorial; hydrogen bond N20-H···O1 2.17 Å | 16.44 |

**NCn1nnc(NS(=O)(=O)c2ccccc2)n1**

| conformer | shape | energy above the lowest (kJ/mol) |
| --- | --- | --- |
| 1 | H18-N1-C2-N3 -60°; N1-C2-N3-N4 -105°; N5-C6-N7-S8 -170°; C6-N7-S8-O9 -53°; N7-S8-C11-C12 -94° | 0.00 |
| 2 | H18-N1-C2-N3 -62°; N1-C2-N3-N4 105°; N5-C6-N7-S8 156°; C6-N7-S8-O9 -169°; N7-S8-C11-C12 98° | 0.04 |
| 3 | H18-N1-C2-N3 -60°; N1-C2-N3-N4 -100°; N5-C6-N7-S8 160°; C6-N7-S8-O9 -170°; N7-S8-C11-C12 -84° | 0.39 |
| 4 | H18-N1-C2-N3 -62°; N1-C2-N3-N4 100°; N5-C6-N7-S8 -167°; C6-N7-S8-O9 171°; N7-S8-C11-C12 96° | 0.65 |
| 5 | H18-N1-C2-N3 61°; N1-C2-N3-N4 105°; N5-C6-N7-S8 -7°; C6-N7-S8-O9 54°; N7-S8-C11-C12 93° | 3.97 |

**C=C[C@@H]1CCCC[C@H]1CNc1cnoc1**

| conformer | shape | energy above the lowest (kJ/mol) |
| --- | --- | --- |
| 1 | C1-C2-C3-C4 -115°; C7-C8-C9-N10 -159°; C8-C9-N10-C11 66°; C9-N10-C11-C12 -167°; C2 on C3 equatorial; C9 on C8 equatorial | 0.00 |
| 2 | C1-C2-C3-C4 -113°; C7-C8-C9-N10 69°; C8-C9-N10-C11 -173°; C9-N10-C11-C12 -171°; C2 on C3 equatorial; C9 on C8 equatorial | 1.51 |
| 3 | C1-C2-C3-C4 -111°; C7-C8-C9-N10 -165°; C8-C9-N10-C11 60°; C9-N10-C11-C12 38°; C2 on C3 equatorial; C9 on C8 equatorial | 2.72 |
| 4 | C1-C2-C3-C4 13°; C7-C8-C9-N10 69°; C8-C9-N10-C11 178°; C9-N10-C11-C12 171°; C2 on C3 equatorial; C9 on C8 equatorial | 5.99 |
| 5 | C1-C2-C3-C4 90°; C7-C8-C9-N10 -158°; C8-C9-N10-C11 66°; C9-N10-C11-C12 -168°; C2 on C3 equatorial; C9 on C8 equatorial | 10.64 |